**Conformers of C=CC/C=C/[C@@H]1C[C@@H]1CC (calculated, gas phase, atoms numbered as in the SMILES, hydrogens last, from a machine-learned potential, ±0.1 kcal/mol)**

conformer	shape	energy above the lowest (kcal/mol)
1	C1-C2-C3-C4 -10°; C2-C3-C4-C5 114°; C4-C5-C6-C7 -149°; C7-C8-C9-C10 -152°	0.00
2	C1-C2-C3-C4 116°; C2-C3-C4-C5 116°; C4-C5-C6-C7 -148°; C7-C8-C9-C10 -151°	0.01
3	C1-C2-C3-C4 116°; C2-C3-C4-C5 -12°; C4-C5-C6-C7 -149°; C7-C8-C9-C10 -151°	0.18
4	C1-C2-C3-C4 8°; C2-C3-C4-C5 -118°; C4-C5-C6-C7 -25°; C7-C8-C9-C10 81°	0.87
5	C1-C2-C3-C4 -122°; C2-C3-C4-C5 124°; C4-C5-C6-C7 -18°; C7-C8-C9-C10 83°	1.52